# Electron affinities of radicals, computed (isolated molecules, 298.15 K, ±1.9 kJ/mol)

{"radical": "C=CCC([NH])[SiH3]", "anion": "C=CCC([NH-])[SiH3]", "electron_affinity_kj_per_mol": 111.2}
{"radical": "C=Cc1ccc([O])s1", "anion": "C=Cc1ccc([O-])s1", "electron_affinity_kj_per_mol": 207.2}
{"radical": "C=C([O])COC(F)(F)F", "anion": "C=C([O-])COC(F)(F)F", "electron_affinity_kj_per_mol": 224.8}